Calculated conformers (gas phase, atoms numbered as in the SMILES, hydrogens last, from a machine-learned potential, ±0.4 kJ/mol)

CC(C)C(=O)Nc1nc(/C=N/OC(=O)OCN)sc1OC(F)(F)F:

conformer,shape,ΔE (kJ/mol)
1,C1-C2-C4-O5 49°; C2-C4-N6-C7 177°; C4-N6-C7-N8 -135°; N8-C9-C10-N11 -180°; C10-N11-O12-C13 -178°,0.0
2,C1-C2-C4-O5 -79°; C2-C4-N6-C7 -180°; C4-N6-C7-N8 -139°; N8-C9-C10-N11 179°; C10-N11-O12-C13 180°,0.1
3,C1-C2-C4-O5 -53°; C2-C4-N6-C7 -178°; C4-N6-C7-N8 135°; N8-C9-C10-N11 -179°; C10-N11-O12-C13 -178°,0.3
4,C1-C2-C4-O5 -80°; C2-C4-N6-C7 -179°; C4-N6-C7-N8 -143°; N8-C9-C10-N11 -179°; C10-N11-O12-C13 -178°,1.8
5,C1-C2-C4-O5 125°; C2-C4-N6-C7 -175°; C4-N6-C7-N8 141°; N8-C9-C10-N11 -180°; C10-N11-O12-C13 180°,5.5

CC(C)C(=O)c1cccc2cnc(C(F)F)cc12:

conformer,shape,ΔE (kJ/mol)
1,C1-C2-C4-O5 -16°; C2-C4-C6-C7 -44°; N12-C13-C14-F15 83°,0.0
2,C1-C2-C4-O5 -16°; C2-C4-C6-C7 -45°; N12-C13-C14-F15 156°,0.5
3,C1-C2-C4-O5 -65°; C2-C4-C6-C7 -33°; N12-C13-C14-F15 81°,2.2
4,C1-C2-C4-O5 -72°; C2-C4-C6-C7 -127°; N12-C13-C14-F15 159°,4.6